## Bond dissociation enthalpies, computed (gas phase, 298.15 K, ±1.9 kJ/mol)

### C=CC(C=O)C=O

| bond | radicals formed | bond dissociation enthalpy (kJ/mol) |
| --- | --- | --- |
| C-H | [CH]=CC(C=O)C=O + hydrogen atom ([H]) | 466 |
| C-H | C=[C]C(C=O)C=O + hydrogen atom ([H]) | 455 |
| C-H | C=CC([C]=O)C=O + hydrogen atom ([H]) | 374 |
| C-C | vinyl radical ([CH]=C) + O=C[CH]C=O | 367 |
| C-H | C=C[C](C=O)C=O + hydrogen atom ([H]) | 317 |
| C-C | C=C[CH]C=O + formyl radical ([CH]=O) | 251 |

### C=CC(C=O)CC(C)=O

| bond | radicals formed | bond dissociation enthalpy (kJ/mol) |
| --- | --- | --- |
| C-H | [CH]=CC(C=O)CC(C)=O + hydrogen atom ([H]) | 466 |
| C-H | C=[C]C(C=O)CC(C)=O + hydrogen atom ([H]) | 452 |
| C-H | [CH2]C(=O)CC(C=C)C=O + hydrogen atom ([H]) | 405 |
| C-H | C=CC([CH]C(C)=O)C=O + hydrogen atom ([H]) | 394 |
| C-C | vinyl radical ([CH]=C) + CC(=O)C[CH]C=O | 383 |
| C-H | C=CC([C]=O)CC(C)=O + hydrogen atom ([H]) | 380 |
| C-C | C=CC(C=O)C[C]=O + methyl radical ([CH3]) | 360 |
| C-C | [CH2]C(C=C)C=O + acetyl radical (C[C]=O) | 358 |
| C-H | C=C[C](C=O)CC(C)=O + hydrogen atom ([H]) | 323 |
| C-C | C=C[CH]CC(C)=O + formyl radical ([CH]=O) | 292 |
| C-C | C=C[CH]C=O + [CH2]C(C)=O | 272 |